Vibrations of O=C1CC[C@H]1S, C4H6OS (calculated, gas phase, harmonic)

Vibrational wavenumbers, cm⁻¹: 22, 100, 196, 296, 416, 520, 625, 685, 740, 856, 910, 950, 1001, 1018, 1097, 1104, 1199, 1213, 1239, 1256, 1280, 1445, 1494, 1852, 2698, 3074, 3077, 3095, 3137, 3159
Zero-point energy: 56.8 kcal/mol
Entropy at 298.15 K (vibrations below 60 cm^-1 counted as 60): 343.0 J/(mol K)
Rotational constants (GHz): 4.551, 2.460, 1.726